Distorted molecules, computed positions (bohr), displacements from the relaxed shape (bohr), forces (hartree/bohr, ±0.00018) and work on the way back, half of force times distance (hartree). Atoms in the order of the SMILES, hydrogens last

## C=C[C@@H](Cc1ccccc1)O/C=C/C#CC

atom x y z dx dy dz Fx Fy Fz work
C1 3.115 -1.347 -1.988 0.000 0.000 0.000 0.0005 -0.0004 -0.0005 0.0000
C2 1.511 0.540 -2.415 0.000 0.000 0.000 -0.0004 0.0003 -0.0002 0.0000
C3 -0.353 1.488 -0.507 0.000 0.000 0.000 0.0000 0.0008 0.0001 0.0000
C4 0.591 3.868 0.838 0.000 0.000 0.000 -0.0041 -0.0016 0.0026 0.0000
C5 2.794 3.319 2.543 0.000 0.000 0.000 0.0293 0.0186 -0.0334 0.0000
C6 2.401 2.154 4.875 0.000 0.000 0.000 0.0074 0.0024 -0.0034 0.0000
C7 4.422 1.557 6.443 0.000 0.000 0.000 -0.0003 0.0000 -0.0001 0.0000
C8 6.877 2.126 5.695 0.000 0.000 0.000 -0.0055 0.0027 -0.0060 0.0000
C9 7.292 3.293 3.378 0.000 0.000 0.000 -0.0150 0.0187 -0.0416 0.0000
C10 5.303 3.986 1.597 0.042 0.108 -0.217 -0.0345 -0.0965 0.1948 0.0271
O11 -2.666 2.214 -1.693 0.000 0.000 0.000 -0.0007 -0.0007 -0.0006 0.0000
C12 -4.226 0.355 -2.487 0.000 0.000 0.000 0.0001 0.0008 0.0000 0.0000
C13 -3.866 -2.152 -2.337 0.000 0.000 0.000 -0.0006 0.0000 -0.0002 0.0000
C14 -5.747 -3.864 -3.217 0.000 0.000 0.000 -0.0008 -0.0008 -0.0004 0.0000
C15 -7.310 -5.364 -3.947 0.000 0.000 0.000 0.0010 0.0010 0.0006 0.0000
C16 -9.209 -7.157 -4.829 0.000 0.000 0.000 -0.0006 0.0001 -0.0002 0.0000
H17 4.504 -1.898 -3.380 0.000 0.000 0.000 -0.0002 0.0000 0.0002 0.0000
H18 3.092 -2.380 -0.222 0.000 0.000 0.000 0.0000 -0.0001 0.0002 0.0000
H19 1.551 1.574 -4.184 0.000 0.000 0.000 0.0000 0.0000 0.0000 0.0000
H20 -0.741 0.028 0.904 0.000 0.000 0.000 -0.0001 -0.0003 0.0002 0.0000
H21 1.098 5.274 -0.580 0.000 0.000 0.000 -0.0002 0.0002 -0.0002 0.0000
H22 -0.987 4.622 1.930 0.000 0.000 0.000 -0.0007 0.0000 -0.0007 0.0000
H23 0.490 1.723 5.473 0.000 0.000 0.000 0.0003 0.0006 -0.0013 0.0000
H24 4.082 0.659 8.245 0.000 0.000 0.000 -0.0001 -0.0001 0.0003 0.0000
H25 8.453 1.673 6.914 0.000 0.000 0.000 0.0002 0.0006 -0.0014 0.0000
H26 9.195 3.746 2.786 0.000 0.000 0.000 0.0033 -0.0013 0.0034 0.0000
H27 5.594 4.772 0.005 0.000 0.000 0.000 0.0206 0.0556 -0.1124 0.0000
H28 -5.930 1.134 -3.298 0.000 0.000 0.000 0.0001 -0.0001 0.0001 0.0000
H29 -2.144 -2.940 -1.584 0.000 0.000 0.000 0.0006 -0.0002 0.0003 0.0000
H30 -11.106 -6.428 -4.503 0.000 0.000 0.000 0.0003 -0.0001 -0.0001 0.0000
H31 -9.001 -7.522 -6.843 0.000 0.000 0.000 0.0000 -0.0001 0.0000 0.0000
H32 -9.037 -8.948 -3.832 0.000 0.000 0.000 0.0001 -0.0002 0.0000 0.0000

Sum of the work: 0.0271 hartree. Energy above the relaxed shape: 0.0254 hartree

## CO/C(C[N+](=O)[O-])=N/CN(C)C

atom x y z dx dy dz Fx Fy Fz work
C1 -0.568 6.394 1.541 -0.011 0.028 -0.015 0.0116 -0.0384 0.0239 0.0008
O2 -2.409 4.404 1.050 -0.044 -0.011 -0.052 0.0136 0.0040 0.0018 0.0004
C3 -1.458 2.018 1.154 -0.002 -0.034 -0.044 -0.0196 0.0300 0.0023 0.0005
C4 -3.492 0.213 0.525 0.015 0.021 -0.036 -0.0198 -0.0157 0.0303 0.0009
N5 -3.546 -0.406 -2.124 0.009 0.011 0.080 0.0103 0.0204 -0.0503 0.0019
O6 -4.695 -2.286 -2.753 0.002 0.042 0.041 -0.0022 -0.0061 0.0006 0.0001
O7 -2.522 1.100 -3.628 0.019 0.050 0.029 -0.0111 -0.0187 0.0197 0.0003
N8 0.761 1.625 1.830 -0.052 0.028 0.025 0.0307 -0.0265 0.0084 0.0011
C9 1.596 -1.072 1.922 -0.032 -0.046 0.047 0.0461 0.0442 -0.0194 0.0022
N10 1.315 -2.280 -0.465 0.076 0.038 0.049 -0.0177 -0.0331 -0.0163 0.0017
C11 2.880 -1.334 -2.505 0.017 -0.062 -0.033 -0.0042 0.0454 0.0148 0.0017
C12 1.750 -5.007 -0.190 0.051 0.002 0.037 -0.0462 0.0152 -0.0350 0.0018
H13 -1.590 8.083 1.326 0.007 -0.039 -0.048 -0.0110 0.0207 -0.0013 0.0004
H14 0.979 6.237 0.196 0.023 -0.023 0.026 -0.0007 0.0010 0.0007 0.0000
H15 0.223 6.149 3.523 -0.024 -0.026 0.086 -0.0106 0.0053 -0.0259 0.0011
H16 -3.317 -1.626 1.492 -0.043 -0.025 -0.028 0.0007 0.0117 -0.0024 0.0001
H17 -5.364 1.038 1.001 -0.013 0.039 0.026 0.0127 -0.0046 -0.0050 0.0002
H18 0.604 -2.056 3.328 0.009 0.007 -0.008 -0.0152 -0.0160 0.0195 0.0002
H19 3.688 -1.042 2.434 0.057 -0.015 0.015 -0.0213 0.0022 0.0022 0.0006
H20 2.378 -2.163 -4.305 -0.044 0.006 -0.036 0.0003 -0.0066 0.0005 0.0000
H21 2.463 0.757 -2.665 -0.054 0.012 -0.013 0.0078 -0.0222 -0.0008 0.0003
H22 4.900 -1.534 -2.052 0.027 0.039 -0.007 0.0000 -0.0027 -0.0050 0.0000
H23 1.351 -5.981 -1.987 -0.011 -0.035 0.039 0.0048 0.0074 0.0038 0.0001
H24 0.455 -5.819 1.108 0.047 -0.021 -0.061 -0.0119 -0.0043 0.0172 0.0008
H25 3.564 -5.382 0.362 -0.083 0.039 -0.008 0.0530 -0.0127 0.0158 0.0025

Sum of the work: 0.0197 hartree. Energy above the relaxed shape: 0.0195 hartree